Bond dissociation enthalpies (computed, gas phase, 298.15 K, from a machine-learned potential, ±0.5 kcal/mol)

CCC1CCN(F)C(=O)C1:

| bond | radicals formed | bond dissociation enthalpy (kcal/mol) |
| --- | --- | --- |
| F-N | CCC1CC[N]C(=O)C1 + [F] | 71.8 |
| C-C | [CH2]C + O=C1C[CH]CCN1F | 88.3 |
| C-C | [CH3] + [CH2]C1CCN(F)C(=O)C1 | 89.9 |
| C-H | CCC1C[CH]N(F)C(=O)C1 + [H] | 94.7 |
| C-H | CCC1[CH]C(=O)N(F)CC1 + [H] | 94.8 |
| C-H | CC[C]1CCN(F)C(=O)C1 + [H] | 97.8 |
| C-H | C[CH]C1CCN(F)C(=O)C1 + [H] | 99.0 |
| C-H | CCC1[CH]CN(F)C(=O)C1 + [H] | 100.8 |
| C-H | [CH2]CC1CCN(F)C(=O)C1 + [H] | 101.4 |

CCC1CCN(N)C(=O)C1:

| bond | radicals formed | bond dissociation enthalpy (kcal/mol) |
| --- | --- | --- |
| N-N | CCC1CC[N]C(=O)C1 + [NH2] | 75.4 |
| N-H | CCC1CCN([NH])C(=O)C1 + [H] | 82.7 |
| C-C | [CH2]C + NN1CC[CH]CC1=O | 88.2 |
| C-C | [CH3] + [CH2]C1CCN(N)C(=O)C1 | 89.6 |
| C-H | CCC1C[CH]N(N)C(=O)C1 + [H] | 91.4 |
| C-H | CCC1[CH]C(=O)N(N)CC1 + [H] | 94.2 |
| C-H | CC[C]1CCN(N)C(=O)C1 + [H] | 97.6 |
| C-H | C[CH]C1CCN(N)C(=O)C1 + [H] | 99.0 |
| C-H | CCC1[CH]CN(N)C(=O)C1 + [H] | 99.9 |
| C-H | [CH2]CC1CCN(N)C(=O)C1 + [H] | 101.0 |